Computed reaction enthalpies from bond strengths (gas phase, 298.15 K, bond dissociation enthalpies in kJ/mol, ±2 kJ/mol)

CN(C)COc1cccc(S)c1 + S (hydrogen sulfide) → Sc1cccc(S)c1 + CN(C)CO
Broken: C-O in CN(C)COc1cccc(S)c1 424.4, S-H in S (hydrogen sulfide) 380.5
Formed: C-S in Sc1cccc(S)c1 366.2, O-H in CN(C)CO 438.5
ΔH = 804.9 - 804.7 = 0.2 kJ/mol